Distorted molecules, calculated positions (Å), relaxed positions (Å), forces (eV/Å, ±0.009) and work on the way back, half of force times distance (eV). Atoms in the order of the SMILES, hydrogens last

## O=C(O)C(Nc1ccco1)C(=O)O

20
positions, relaxed positions, forces, work
O 1.700 1.901 -1.654 1.719 1.853 -1.621 0.577 -0.544 -1.705 -0.010
C 1.207 2.144 -0.617 1.217 2.144 -0.569 -0.694 1.188 3.128 0.072
O 1.203 3.376 -0.059 1.195 3.377 -0.089 0.511 -0.329 -2.159 0.030
C 0.527 1.080 0.298 0.513 1.084 0.292 -0.487 0.740 -0.869 0.007
N 0.834 -0.239 -0.194 0.810 -0.244 -0.215 -0.619 -0.689 -0.525 0.015
C -0.289 -1.041 -0.487 -0.294 -1.056 -0.482 0.685 0.774 2.134 -0.002
C -0.716 -1.690 -1.563 -0.731 -1.712 -1.584 -0.621 -0.678 -0.986 0.022
C -1.883 -2.434 -1.132 -1.889 -2.446 -1.156 0.387 -0.112 -1.834 0.022
C -2.046 -2.144 0.140 -2.063 -2.163 0.154 -0.761 0.087 3.135 0.028
O -1.066 -1.294 0.637 -1.080 -1.313 0.590 -0.026 -0.414 -1.879 0.048
C 0.949 1.249 1.745 0.899 1.242 1.761 -0.839 0.389 0.524 0.024
O 0.754 2.293 2.324 0.758 2.298 2.333 0.259 0.173 0.011 0.001
O 1.410 0.179 2.344 1.390 0.165 2.336 0.180 -1.058 -0.979 0.010
H 0.895 3.353 0.838 0.891 3.349 0.841 -0.456 -0.295 1.242 0.003
H -0.572 1.335 0.248 -0.557 1.303 0.241 0.982 -0.430 0.158 0.014
H 1.391 -0.173 -1.038 1.398 -0.154 -1.037 0.243 0.175 0.002 0.003
H -0.316 -1.672 -2.562 -0.298 -1.669 -2.566 0.120 0.116 0.103 0.001
H -2.505 -3.058 -1.759 -2.511 -3.087 -1.755 0.113 0.094 0.254 -0.001
H -2.754 -2.467 0.907 -2.790 -2.450 0.889 0.281 0.181 -0.564 0.002
H 1.402 -0.523 1.623 1.420 -0.521 1.640 0.167 0.630 0.809 0.009

Sum of the work: 0.296 eV. Energy above the relaxed shape: 0.294 eV

## CCN(C=O)CC(C)=O

20
positions, relaxed positions, forces, work
C -0.985 2.107 -1.331 -0.931 2.124 -1.314 1.663 2.686 0.172 0.069
C -0.021 0.980 -1.422 0.060 0.978 -1.436 4.594 0.930 -1.270 0.194
N -0.406 -0.173 -0.738 -0.401 -0.233 -0.781 -0.525 -2.578 -5.962 0.204
C -0.520 -1.455 -1.497 -0.560 -1.394 -1.464 3.247 14.506 -3.019 0.328
O -0.848 -2.337 -0.977 -0.785 -2.470 -0.947 -4.107 -13.641 6.520 0.876
C -0.287 -0.306 0.554 -0.349 -0.324 0.653 -0.983 -3.366 6.442 0.380
C 1.035 -0.693 1.209 1.031 -0.722 1.166 4.499 -1.107 -5.964 0.135
C 1.186 -1.138 2.536 1.098 -1.114 2.615 -1.997 0.606 5.964 0.331
O 2.081 -0.837 0.467 1.996 -0.721 0.439 -3.226 0.950 1.696 0.168
H -0.599 3.050 -1.896 -0.550 3.004 -1.832 -0.417 -1.521 1.317 0.067
H -1.839 1.855 -1.840 -1.888 1.851 -1.754 -2.297 -0.711 -1.088 0.011
H -1.266 2.350 -0.291 -1.099 2.399 -0.275 0.318 0.071 -0.492 0.024
H 1.062 1.263 -0.979 1.031 1.253 -1.024 -2.155 -0.112 -1.094 0.059
H 0.214 0.728 -2.553 0.218 0.733 -2.486 -0.609 0.343 2.150 0.072
H -0.409 -1.216 -2.501 -0.485 -1.260 -2.553 0.478 0.024 -2.530 0.047
H -1.065 -1.125 0.982 -1.074 -1.065 0.990 1.548 1.664 -0.894 0.039
H -0.516 0.541 1.098 -0.618 0.635 1.100 -1.082 2.217 1.036 0.160
H 0.583 -2.105 2.673 0.604 -2.080 2.735 1.265 1.091 -0.114 0.023
H 0.614 -0.406 3.319 0.566 -0.397 3.240 0.917 -1.463 -1.785 0.042
H 2.229 -1.117 2.967 2.133 -1.195 2.930 -1.134 -0.592 -1.085 0.098

Sum of the work: 3.327 eV. Energy above the relaxed shape: 3.347 eV

## C/N=C/OC

12
positions, relaxed positions, forces, work
C -0.487 -1.109 1.542 -0.456 -1.050 1.686 0.845 -3.678 2.424 0.079
N -0.091 -0.185 0.637 -0.010 -0.160 0.632 -0.166 0.393 -7.178 0.016
C -0.405 -0.512 -0.661 -0.380 -0.448 -0.537 0.600 0.730 6.080 0.408
O 0.034 0.200 -1.670 -0.058 0.269 -1.622 -0.632 -0.754 -0.482 -0.009
C 0.730 1.401 -1.345 0.750 1.416 -1.362 -6.238 1.975 -1.315 -0.036
H 0.343 -1.393 2.164 0.410 -1.464 2.200 1.698 -0.423 -0.206 0.068
H -0.880 -2.153 1.408 -1.074 -1.877 1.322 -0.499 1.108 -1.090 0.248
H -0.885 -0.684 2.377 -1.030 -0.483 2.417 -2.723 1.552 1.915 0.392
H -1.128 -1.353 -0.731 -0.999 -1.303 -0.812 0.763 0.532 -1.177 0.110
H 0.904 1.772 -2.380 0.921 1.878 -2.329 -1.502 1.117 0.540 0.060
H 1.680 1.251 -1.251 1.691 1.122 -0.902 5.625 -1.453 2.798 0.613
H 0.072 1.992 -0.514 0.234 2.100 -0.693 2.228 -1.095 -2.308 0.328

Sum of the work: 2.277 eV. Energy above the relaxed shape: 2.466 eV

## C=C/C=C(\CF)C(=O)OC(F)(F)F

19
positions, relaxed positions, forces, work
C -2.830 1.791 0.895 -2.757 1.747 0.921 7.455 -3.354 -2.059 0.319
C -1.451 1.229 1.377 -1.650 1.077 1.272 -6.770 2.128 -5.217 0.786
C -0.753 0.601 0.360 -0.782 0.482 0.277 0.746 -2.862 -5.969 0.407
C 0.265 -0.340 0.349 0.330 -0.227 0.560 -7.024 6.006 15.960 1.795
C 0.860 -0.523 2.111 0.797 -0.475 1.963 -6.535 5.937 -3.595 0.614
F 1.239 0.719 2.545 1.254 0.712 2.527 0.219 0.116 -0.134 0.002
C 0.982 -0.804 -0.526 1.178 -0.789 -0.507 15.432 -11.168 3.363 1.461
O 2.113 -1.537 -0.248 2.161 -1.450 -0.343 -4.565 2.408 -0.398 0.014
O 0.826 -0.496 -1.637 0.694 -0.464 -1.765 -4.507 6.120 -15.130 1.364
C 1.338 -0.785 -2.853 1.361 -0.954 -2.853 10.391 -9.079 9.646 0.887
F 0.866 -0.580 -3.868 0.710 -0.516 -3.919 -6.565 6.329 -9.526 0.958
F 2.735 -0.591 -2.883 2.607 -0.518 -2.915 -1.648 2.286 0.272 0.185
F 1.425 -2.162 -2.920 1.368 -2.276 -2.879 -0.867 -1.680 1.389 0.149
H -3.088 1.762 -0.218 -3.032 1.864 -0.118 0.420 0.263 2.011 0.126
H -3.388 2.109 1.647 -3.403 2.193 1.663 -2.921 1.531 2.681 0.108
H -1.338 1.007 2.356 -1.380 0.987 2.315 0.707 -0.064 2.969 -0.075
H -1.146 0.542 -0.859 -1.058 0.633 -0.758 0.448 1.298 3.463 0.254
H 1.581 -1.100 2.031 1.616 -1.188 1.972 6.607 -5.373 -0.372 0.363
H 0.026 -0.789 2.685 -0.016 -0.837 2.588 -1.021 -0.844 0.646 0.010

Sum of the work: 9.725 eV. Energy above the relaxed shape: 9.647 eV